# Effects of one substituent, computed (isolated molecules, 298.15 K, from a machine-learned potential, ±2 kJ/mol)

## Bond dissociation enthalpy

substituent      molecule                         product                                  bond dissociation enthalpy (kJ/mol)
dimethylamino    CN(C)c1ccc(C(C)(C)C)cc1          CN(C)c1[c]cc(C(C)(C)C)cc1 + [H]          464
vinyl            C=Cc1ccc(C(C)(C)C)cc1            C=Cc1[c]cc(C(C)(C)C)cc1 + [H]            468
4-methylphenyl   Cc1ccc(-c2ccc(C(C)(C)C)cc2)cc1   Cc1ccc(-c2[c]cc(C(C)(C)C)cc2)cc1 + [H]   469
peroxycarboxy    CC(C)(C)c1ccc(C(=O)OO)cc1        CC(C)(C)c1c[c]c(C(=O)OO)cc1 + [H]        475
trifluoromethyl  CC(C)(C)c1ccc(C(F)(F)F)cc1       CC(C)(C)c1c[c]c(C(F)(F)F)cc1 + [H]       476
nitrooxy         CC(C)(C)c1ccc(O[N+](=O)[O-])cc1  CC(C)(C)c1c[c]c(O[N+](=O)[O-])cc1 + [H]  480
fluoro           CC(C)(C)c1ccc(F)cc1              CC(C)(C)c1c[c]c(F)cc1 + [H]              480
nitro            CC(C)(C)c1ccc([N+](=O)[O-])cc1   CC(C)(C)c1c[c]c([N+](=O)[O-])cc1 + [H]   482

substituent   molecule                     product                               bond dissociation enthalpy (kJ/mol)
amino         CC(=O)CC(=O)C(=O)CN          CC(=O)CC(=O)C(=O)[CH]N + [H]          299
mercapto      CC(=O)CC(=O)C(=O)CS          CC(=O)CC(=O)C(=O)[CH]S + [H]          332
phenoxy       CC(=O)CC(=O)C(=O)COc1ccccc1  CC(=O)CC(=O)C(=O)[CH]Oc1ccccc1 + [H]  357
chloro        CC(=O)CC(=O)C(=O)CCl         CC(=O)CC(=O)C(=O)[CH]Cl + [H]         369
chloromethyl  CC(=O)CC(=O)C(=O)CCCl        CC(=O)CC(=O)C(=O)[CH]CCl + [H]        385
H             CC(=O)CC(=O)C(C)=O           [CH2]C(=O)C(=O)CC(C)=O + [H]          400

## Hydration of the carbonyl group with O

substituent      molecule                   product                      reaction enthalpy (kJ/mol)
H                O=CCC(=O)O                 O=C(O)CC(O)O                 -46
cyanomethyl      N#CCC(=O)CC(=O)O           N#CCC(O)(O)CC(=O)O           -43
2-hydroxyethyl   O=C(O)CC(=O)CCO            O=C(O)CC(O)(O)CCO            -39
4-cyanophenyl    N#Cc1ccc(C(=O)CC(=O)O)cc1  N#Cc1ccc(C(O)(O)CC(=O)O)cc1  -37
isopropenyl      C=C(C)C(=O)CC(=O)O         C=C(C)C(O)(O)CC(=O)O         -25
4-methoxyphenyl  COc1ccc(C(=O)CC(=O)O)cc1   COc1ccc(C(O)(O)CC(=O)O)cc1   -23
2-furyl          O=C(O)CC(=O)c1ccco1        O=C(O)CC(O)(O)c1ccco1        -22
4-aminophenyl    Nc1ccc(C(=O)CC(=O)O)cc1    Nc1ccc(C(O)(O)CC(=O)O)cc1    -18